## Cube of single atoms of Br and K, K9Br9, computed

Start (Å):
Br 2.89 0.04 0.15
K 5.75 -0.11 0.04
K 5.94 2.60 0.06
K 6.06 5.41 -0.06
Br 3.84 5.92 -0.04
K 0.92 6.00 0.02
K -0.06 4.14 -0.02
K -0.05 0.17 4.46
Br 4.11 -0.08 6.03
Br 6.06 0.90 5.98
K 6.04 3.69 6.07
Br 5.40 6.05 6.02
K 2.54 6.02 6.08
Br 0.05 5.85 5.87
Br 0.01 2.80 6.07
Br 6.08 -0.01 3.03
Br 5.99 5.99 3.06
K -0.03 6.07 3.04

Relaxed: K9Br9
Energy released: 578 kcal/mol, ±2%

* * *

## Fish of single atoms of Al, Al14

Start (Å):
Al (3.91, 0.93, -0.04); Al (2.12, 1.73, 0.08); Al (0.37, 2.62, 0.02); Al (-1.27, 1.63, -0.07); Al (-2.83, 0.36, -0.01); Al (-4.40, -0.93, 0.08); Al (-5.75, -2.06, 0.02); Al (-5.81, -0.05, -0.07); Al (-5.77, 2.07, 0.01); Al (-4.34, 0.86, -0.03); Al (-1.26, -1.77, 0.08); Al (0.37, -2.87, -0.00); Al (2.20, -1.89, -0.10); Al (3.96, -0.91, 0.14)

Relaxed: Al14
Energy released: 5268 kJ/mol, ±2%

* * *

## Ladder of single atoms of C and H, C5H12

Start (Å):
C (-0.02, -0.05, 0.04); H (-0.09, 1.06, 0.06); H (-0.04, 2.16, -0.12); H (-0.02, 3.13, 0.00); H (0.03, 4.09, -0.03); H (-0.09, 5.17, -0.18); H (0.05, 6.19, -0.04); H (2.31, 0.06, -0.01); H (2.12, 1.06, 0.01); H (2.16, 2.08, 0.06); C (2.21, 3.08, -0.03); C (2.24, 4.06, 0.05); C (2.14, 5.10, 0.03); H (2.21, 6.21, -0.01); C (1.14, 1.26, -0.04); H (1.01, 3.27, 0.04); H (1.06, 5.35, -0.02)

Relaxed: C3H4, C2H2 and 3 H2
Energy released: 773 kcal/mol, ±2%

Relaxed positions (Å):
C (-1.12, 0.44, -0.13); H (-2.14, 0.74, -0.21); H (1.04, -0.21, 0.05); H (-1.08, 3.46, -0.96); H (-1.00, 4.19, -0.88); H (0.01, 6.75, -0.71); H (-0.39, 7.19, -1.16); H (3.53, -0.07, -0.69); H (3.70, -0.28, 0.00); H (3.02, 2.52, 0.33); C (2.15, 3.17, 0.30); C (2.26, 4.42, 0.65); C (2.37, 5.68, 1.00); H (2.63, 6.44, 0.28); C (0.02, 0.09, -0.04); H (1.21, 2.76, -0.03); H (2.21, 5.98, 2.03)

* * *

## Pair of linked rings of single atoms of C, Cl and Mg, C10Cl4Mg9

Start (Å):
Mg 4.28 0.06 0.00
C 2.08 3.53 0.04
Mg 0.02 4.17 -0.03
C -2.22 3.84 -0.06
Cl -3.66 2.11 0.05
Cl -4.09 -0.13 -0.14
C -3.69 -2.02 0.07
Mg -2.15 -3.69 0.01
Cl -0.03 -4.19 0.06
Mg 1.97 -3.46 0.13
Mg 3.60 -2.14 0.06
C 8.79 0.06 0.00
C 7.90 -0.13 2.22
Mg 6.46 -0.02 3.58
C 4.35 0.07 4.04
C 2.29 -0.09 3.82
C 0.78 0.02 2.01
Mg 0.25 -0.03 -0.01
Cl 0.79 -0.10 -1.99
C 2.24 0.12 -3.75
Mg 4.47 0.01 -4.07
Mg 6.35 0.07 -3.60
C 8.04 -0.14 -2.07

Relaxed: C10Cl4Mg9
Energy released: 4724 kJ/mol, ±2%

Relaxed positions (Å):
Mg 2.71 1.27 0.34
C 3.67 0.35 -1.39
Mg 2.08 1.46 -2.42
C 0.94 2.01 -0.69
Cl 0.12 3.52 -0.35
Cl -3.19 0.26 1.87
C -1.82 -0.53 1.33
Mg -0.69 -2.30 1.16
Cl -0.63 -4.13 -0.28
Mg 0.93 -2.51 -1.27
Mg 3.38 -1.36 -0.17
C 6.83 0.97 1.83
C 6.63 0.76 3.10
Mg 4.72 0.14 3.03
C 3.05 -0.20 1.97
C 2.03 -0.85 1.48
C 1.17 -1.48 0.67
Mg -0.13 0.23 -0.05
Cl -0.72 -0.97 -2.05
C 2.03 0.27 -4.26
Mg 3.24 -1.02 -2.98
Mg 5.59 0.89 -1.03
C 6.88 1.13 0.53

Heated to 2200 K, 1.5 ps at each temperature: C10Cl4Mg8 and Mg

* * *

## Snake of single atoms of O and P, P2O9

Start (Å):
O 0.81 1.38 -0.04
O 2.00 1.94 -0.08
P 3.17 1.13 0.03
O 3.93 -0.24 -0.02
P 4.71 -1.45 -0.03
O 6.02 -2.07 0.03
O 7.03 -0.85 0.06
O 7.80 0.39 0.00
O 8.70 1.55 0.01
O 10.01 1.81 -0.14
O 10.92 0.62 0.09

Relaxed: P2O3 and 3 O2 (oxygen)
Energy released: 17.0 eV, ±2%

Relaxed positions (Å):
O (1.92, 0.72, 0.15); O (2.62, 0.63, 1.13); P (5.70, -0.24, -0.08); O (4.70, -1.54, -0.29); P (4.65, -3.00, 0.43); O (5.91, -3.30, 1.10); O (5.46, 0.67, -1.19); O (7.25, 2.75, 0.65); O (6.94, 3.53, -0.22); O (10.18, 2.57, -0.92); O (9.77, 1.43, -0.85)

* * *

## Spiral of single atoms of Al, Cl and H, Al9H10Cl9

Start (Å):
H (-1.80, -0.11, -0.03); Al (-1.21, -1.73, 0.04); Cl (0.13, -2.65, 0.02); H (1.91, -2.16, -0.04); Al (3.08, -0.96, 0.04); Cl (3.57, 0.67, 0.03); H (2.95, 2.32, -0.02); Al (1.72, 3.62, -0.01); Cl (0.02, 4.33, -0.05); H (-1.65, 4.22, -0.04); Al (-3.37, 3.36, 0.04); Cl (-4.62, 2.21, 0.04); H (-5.04, 0.39, -0.07); Al (-5.07, -1.34, -0.04); Cl (-4.60, -3.13, 0.10); H (-3.53, -4.47, 0.00); Al (-1.89, -5.44, -0.05); Cl (-0.34, -5.90, 0.03); H (1.53, -6.06, 0.02); Al (3.20, -5.39, 0.01); Cl (4.65, -4.43, -0.04); H (5.97, -3.00, 0.01); Al (6.68, -1.42, -0.06); Cl (6.89, 0.27, 0.02); H (6.82, 2.09, 0.08); Al (6.17, 3.74, -0.06); Cl (5.25, 5.26, -0.08); H (3.85, 6.59, -0.04)

Relaxed: Al8H10Cl8 and AlCl
Energy released: 48.6 eV, ±2%

Relaxed positions (Å):
H -0.54 -1.32 1.30
Al -1.16 -1.84 -0.04
Cl 0.26 -2.15 -1.72
H 2.07 -1.54 0.97
Al 3.48 -1.40 0.29
Cl 3.20 0.27 -1.39
H 2.83 1.11 1.80
Al 2.14 2.45 1.34
Cl 0.42 1.81 -0.02
H -2.17 3.17 -0.87
Al -1.46 3.03 0.54
Cl -5.10 1.59 0.40
H -2.22 1.85 1.55
Al -3.37 0.62 1.08
Cl -2.46 -0.23 -0.92
H -2.11 -3.12 -0.10
Al -2.79 -4.46 -1.64
Cl -0.91 -5.58 -1.19
H 1.66 -4.78 -2.69
Al 1.43 -4.20 -1.24
Cl 3.60 -3.15 -1.11
H 6.89 -0.42 1.94
Al 5.74 -0.44 0.87
Cl 6.59 -0.17 -1.24
H 5.23 1.24 0.69
Al 4.98 1.60 -0.93
Cl 3.52 3.41 -0.13
H 1.53 3.54 2.28

Heated to 2200 K, 1.5 ps at each temperature: Al2Cl4, Al2H3, 3 AlH2Cl, AlHCl and AlCl